Computed electron affinities of radicals (isolated molecules, 298.15 K, machine-learned potential, ±0.4 kcal/mol):

radical	anion	electron affinity (kcal/mol)
CC=NC(=O)[CH]S	CC=NC(=O)[CH-]S	44.4
CC=NC(=O)C[S]	CC=NC(=O)C[S-]	59.8